# Binding of pairs of molecules, calculated (isolated molecules, best geometry found, against the relaxed molecules far apart, from a machine-learned potential, ±0.004 eV)

pair	energy gained on contact (eV)	closest contact
c1cc[nH]c1 with [H][H]	0.055	N···H 2.85 Å
C[C@@H](S)C(=O)O with Cc1ccccc1	0.276	H···C 2.44 Å
Br with CC(C)C	0.065	H···H 2.42 Å
S with c1ccccc1	0.125	H···C 2.79 Å
CS with c1ccc2ccccc2c1	0.183	H···C 2.92 Å
OCCCS with CN(C)C	0.405	H···N 1.86 Å
COC(=S)CS with CN	0.195	H···N 2.55 Å
CO[C@@H](F)Cl with C1CO1	0.185	H···O 2.32 Å
CSCCCN with Clc1ccccc1	0.203	H···H 2.77 Å
C=C(C)F with CF	0.109	H···F 2.52 Å
C[S@@](=O)[C@@H]1C=N1 with CCl	0.248	O···H 2.22 Å
FC=S with CSC	0.191	F···H 2.78 Å

12
c1cc[nH]c1 and [H][H], energy gained on contact 0.055 eV
C -0.0641 0.6357 -1.1618
C -0.7817 -0.5652 -0.9104
C -0.0904 -1.2614 0.0502
N 1.0147 -0.5265 0.3836
C 1.0403 0.6307 -0.3461
H -0.3259 1.4121 -1.8585
H -1.6967 -0.8821 -1.3784
H -0.2921 -2.2070 0.5191
H 1.6939 -0.7885 1.0710
H 1.8326 1.3467 -0.2259
H -1.2489 1.2160 2.2727
H -1.0817 0.9896 1.5845

16
Br and CC(C)C, energy gained on contact 0.065 eV
Br 1.6523 -3.1034 -2.0053
H 0.7781 -2.0241 -1.7305
C -0.1152 0.8908 1.6141
C -0.4346 0.6619 0.1428
C -1.1143 -0.6869 -0.0552
C 0.8301 0.7572 -0.7010
H 0.5782 0.1273 1.9726
H -1.0144 0.8411 2.2281
H 0.3492 1.8643 1.7711
H -1.1253 1.4436 -0.1857
H -0.4596 -1.4959 0.2780
H -1.3621 -0.8571 -1.1047
H -2.0382 -0.7555 0.5190
H 1.3133 1.7273 -0.5855
H 1.5487 -0.0073 -0.3963
H 0.6137 0.6167 -1.7613